Electron affinities of radicals, computed (gas phase, 298.15 K, from a machine-learned potential, ±0.5 kcal/mol):

| radical | anion | electron affinity (kcal/mol) |
| --- | --- | --- |
| CC(C)(C)c1cc(C[NH])n[nH]1 | CC(C)(C)c1cc(C[NH-])n[nH]1 | 18.2 |
| CC(C)(C)c1cc(C[O])n[nH]1 | CC(C)(C)c1cc(C[O-])n[nH]1 | 43.6 |
| [CH2]C(=O)c1cc(S(C)(=O)=O)[nH]n1 | [CH2-]C(=O)c1cc(S(C)(=O)=O)[nH]n1 | 52.0 |
| [CH2]C(=O)c1cc([N+](=O)[O-])[nH]n1 | [CH2-]C(=O)c1cc([N+](=O)[O-])[nH]n1 | 54.5 |
| CC(=O)c1cc([O])n[nH]1 | CC(=O)c1cc([O-])n[nH]1 | 55.7 |
| [CH2]C(=O)c1cc(O)n[nH]1 | [CH2-]C(=O)c1cc(O)n[nH]1 | 56.0 |
| CC(=O)c1cc([S])n[nH]1 | CC(=O)c1cc([S-])n[nH]1 | 57.5 |
| [CH2]C(=O)c1cc(S)n[nH]1 | [CH2-]C(=O)c1cc(S)n[nH]1 | 58.4 |
| CC(C)(C)c1cc(C[O])[nH]n1 | CC(C)(C)c1cc(C[O-])[nH]n1 | 59.5 |
| CC(C)(C)C1=CC(C2CC2)=N[N]1 | CC(C)(C)c1cc(C2CC2)n[n-]1 | 61.8 |
| CC(C)(C)C1=CC(CN)=N[N]1 | CC(C)(C)c1cc(CN)n[n-]1 | 66.2 |
| CC(C)(C)C1=N[N]C(c2ccccc2)=C1 | CC(C)(C)c1cc(-c2ccccc2)[n-]n1 | 66.3 |
| [CH2]S(=O)(=O)c1cc(C(C)=O)n[nH]1 | [CH2-]S(=O)(=O)c1cc(C(C)=O)n[nH]1 | 67.4 |
| CC(C)(C)C1=CC(CO)=N[N]1 | CC(C)(C)c1cc(CO)n[n-]1 | 71.2 |
| CC(C)(C)C1=N[N]C(CO)=C1 | CC(C)(C)c1cc(CO)[n-]n1 | 71.8 |
| CC(C)(C)c1cc(C([NH])=O)[nH]n1 | CC(C)(C)c1cc(C([NH-])=O)[nH]n1 | 77.5 |
| CC(=O)C1=CC(S)=N[N]1 | CC(=O)c1cc(S)n[n-]1 | 77.7 |
| CC(C)(C)C1=N[N]C(C(N)=O)=C1 | CC(C)(C)c1cc(C(N)=O)[n-]n1 | 78.1 |
| CC(C)(C)C1=N[N]C(C(=O)O)=C1 | CC(C)(C)c1cc(C(=O)O)[n-]n1 | 80.3 |
| CC(C)(C)C1=CC(C(F)(F)F)=N[N]1 | CC(C)(C)c1cc(C(F)(F)F)n[n-]1 | 81.5 |
| CC(C)(C)c1cc(C([O])=O)[nH]n1 | CC(C)(C)c1cc(C(=O)[O-])[nH]n1 | 92.8 |
| CC(=O)C1=N[N]C(S(C)(=O)=O)=C1 | CC(=O)c1cc(S(C)(=O)=O)[n-]n1 | 101.7 |
| CC(=O)C1=N[N]C([N+](=O)[O-])=C1 | CC(=O)c1cc([N+](=O)[O-])[n-]n1 | 105.4 |